Calculated heats of reaction (isolated molecules, 298.15 K, machine-learned potential, ±0.5 kcal/mol):

reaction	ΔH (kcal/mol)
CC(CN)C(=O)O ⇌ CCCN + carbon dioxide (O=C=O)	-3.9
CC(CN)C(=O)O + methylamine (CN) ⇌ CNC(=O)C(C)CN + water (O)	-7.0
CC(CN)C(=O)O + chlorine (ClCl) ⇌ NCC(CCl)C(=O)O + hydrogen chloride (Cl)	-28.3
CC(CN)C(=O)O + chlorine (ClCl) ⇌ CC(Cl)(CN)C(=O)O + hydrogen chloride (Cl)	-30.2
CC(CN)C(=O)O + methane (C) ⇌ CC(C)CN + formic acid (O=CO)	10.9
CC(CN)C(=O)O + methanol (CO) ⇌ COC(=O)C(C)CN + water (O)	-4.5
CC(CN)C(=O)O + methane (C) ⇌ propionic acid (CCC(=O)O) + ethylamine (CCN)	5.0
CC(CP(C)C)C(=O)O ⇌ CCCP(C)C + carbon dioxide (O=C=O)	-6.1
CC(CP(C)C)C(=O)O + methanol (CO) ⇌ COC(=O)C(C)CP(C)C + water (O)	-5.0
CC(CP(C)C)C(=O)O + methane (C) ⇌ CC(C)C(=O)O + CP(C)C	1.1
CC(CP(C)C)C(=O)O + methylamine (CN) ⇌ CNC(=O)C(C)CP(C)C + water (O)	-8.0
CC(CP(C)C)C(=O)O + chlorine (ClCl) ⇌ CP(C)CC(CCl)C(=O)O + hydrogen chloride (Cl)	-28.0
CC(CP(C)C)C(=O)O + chlorine (ClCl) ⇌ CC(CP(C)CCl)C(=O)O + hydrogen chloride (Cl)	-27.8
CC(Cl)C(=O)O + chlorine (ClCl) ⇌ O=C(O)C(Cl)CCl + hydrogen chloride (Cl)	-26.5
CC(Cl)C(=O)O + chlorine (ClCl) ⇌ CC(Cl)(Cl)C(=O)O + hydrogen chloride (Cl)	-24.8
CC(Cl)C(=O)O ⇌ acrylic acid (C=CC(=O)O) + hydrogen chloride (Cl)	12.4
CC(Cl)C(=O)O + water (O) ⇌ lactic acid (CC(O)C(=O)O) + hydrogen chloride (Cl)	0.7
CC(Cl)C(=O)O + methylamine (CN) ⇌ CNC(=O)C(C)Cl + water (O)	-10.3
CC(Cl)C(=O)O ⇌ chloroethane (CCCl) + carbon dioxide (O=C=O)	-9.5
CC(Cl)C(=O)O + methane (C) ⇌ CC(C)Cl + formic acid (O=CO)	3.8
CC(Cl)C(=O)O + methanol (CO) ⇌ COC(=O)C(C)Cl + water (O)	-5.4
CC(S)C(=O)O + methane (C) ⇌ CC(C)S + formic acid (O=CO)	7.4
CC(S)C(=O)O + methane (C) ⇌ ethane (CC) + O=C(O)CS	5.2
CC(S)C(=O)O + chlorine (ClCl) ⇌ CC(S)(Cl)C(=O)O + hydrogen chloride (Cl)	-26.0
CC(S)C(=O)O + methanol (CO) ⇌ COC(=O)C(C)S + water (O)	-5.3
CC(S)C(=O)O + methylamine (CN) ⇌ CNC(=O)C(C)S + water (O)	-8.1
CC(S)C(=O)O ⇌ CCS + carbon dioxide (O=C=O)	-7.1
CC(S)C(=O)O + chlorine (ClCl) ⇌ O=C(O)C(S)CCl + hydrogen chloride (Cl)	-27.8